Geometry, calculated (gas phase, Å, at the energy minimum):

C=C/C=C\OCC(=C)NC(C)=O, C9H13NO2:

25
C9H13NO2
H -2.3281 2.6592 -0.0349
O 0.6040 3.9035 0.5529
H -0.6975 -3.2518 -3.8225
H 1.8734 -0.8065 1.6584
C 1.1244 1.1207 1.1477
O 0.2560 -0.9435 0.3633
H -1.8158 4.3596 -0.1403
H 2.4293 2.7810 1.2334
H -1.4052 3.2289 -1.4305
C 2.2897 1.7270 1.3924
H -0.2124 -2.5109 1.6432
H 0.2796 -0.4289 2.3560
C -0.7760 -3.5420 -2.7857
C -0.2199 3.0411 0.3266
H -1.1545 -4.5327 -2.5710
C -1.5357 3.3336 -0.3537
C -0.1549 -2.2205 0.6008
C 0.9136 -0.3265 1.4684
N -0.0375 1.7190 0.6448
H -0.8464 -4.0330 -0.1176
H -0.7434 1.0728 0.3345
H 3.1037 1.1303 1.7757
C -0.4932 -3.0493 -0.3946
C -0.4159 -2.7078 -1.8021
H -0.0374 -1.7232 -2.0451

Rotational constants (GHz): 1.525, 0.402, 0.344

C=C/C=C/OCC(=C)[N+](=O)[O-], C7H9NO3:

20
C7H9NO3
C 0.9723 0.3104 1.4699
H 1.5541 2.5239 2.9411
C -1.3099 -0.5447 -2.0227
H -0.8348 -2.5638 -1.9474
H 2.6053 1.6544 4.1876
H 0.5138 1.2075 1.0765
H 0.1617 0.7117 -1.1197
H -1.9450 -2.0197 -3.3549
H 2.2396 -0.4622 3.0514
O -2.6761 0.2182 -3.7368
O -1.9494 1.6375 -2.2664
C 0.7995 -0.8803 0.8793
H 1.2543 -1.7812 1.2663
N -2.0387 0.5093 -2.7397
O 0.0732 -1.1538 -0.2338
C 1.9937 1.6030 3.3001
C 1.7848 0.4435 2.6660
C -0.5689 -0.0450 -0.8243
H -1.2607 0.4207 -0.1189
C -1.3688 -1.7895 -2.4735

Rotational constants (GHz): 2.809, 0.433, 0.376

C=C/C=C\OCC(=C)[N+](=O)[O-], C7H9NO3:

20
C7H9NO3
H 1.8680 0.1123 -0.7055
C -1.6054 0.0514 -1.2118
C -0.9375 -1.0518 -1.5204
C 0.6153 2.3226 3.1067
C 0.5395 1.2829 2.2661
H -1.3581 0.5874 -0.3090
C 1.3357 1.1763 1.0581
H 0.0047 2.3725 3.9954
H -2.3887 0.4109 -1.8595
N -1.2863 -1.7742 -2.7504
O -2.1568 -1.3294 -3.4780
H -0.1442 0.4702 2.4766
O 0.4616 -0.9227 0.4205
H 1.2951 3.1435 2.9204
H -0.1248 -2.6759 -0.3915
O -0.6557 -2.8066 -2.9567
C 0.1722 -1.6867 -0.7302
C 1.2690 0.1546 0.1966
H 2.0365 1.9671 0.8282
H 1.0598 -1.8044 -1.3555

Rotational constants (GHz): 3.203, 0.456, 0.421

C=C/C=C\OCC(=C)[Si](C)(C)C, C10H18OSi:

30
C10H18OSi
H 1.9073 3.3742 -1.2252
Si 1.1142 1.2068 -0.3605
H 2.8516 2.8956 0.1860
C 1.0759 0.4423 1.3601
C -2.3664 -1.7150 0.4391
H -3.3473 -2.9531 -2.6192
C 2.1835 0.1239 -1.4434
O -0.0216 -1.6185 0.6729
H -1.2553 1.9164 -0.4314
H 0.8829 -1.3675 2.5203
H -4.4155 -2.3863 -1.2215
H 1.2356 3.5782 0.3872
H 3.2028 0.0539 -1.0608
H -0.5732 1.7984 -2.0548
H 1.0945 0.7312 3.4613
H 1.2107 2.2614 2.4413
C -2.3295 -2.2608 -0.9034
H -3.3266 -1.5368 0.9030
H -1.3496 -2.4371 -1.3298
C 1.0168 -1.0568 1.4794
C -3.4231 -2.5489 -1.6211
H 1.7711 -0.8845 -1.5032
C -1.2746 -1.4080 1.1529
C 1.8456 2.9212 -0.2342
H 1.9323 -1.5082 1.0996
C 1.1261 1.1828 2.4744
H 2.2346 0.5238 -2.4572
H -1.3363 -0.9870 2.1493
C -0.6050 1.3207 -1.0736
H -1.0615 0.3378 -1.1877

Rotational constants (GHz): 1.197, 0.476, 0.412